Calculated reaction thermochemistry (isolated molecules, 298.15 K, ±0.6 kcal/mol):

{"reaction": "NC(=O)c1ccc(C(N)=O)cc1 + C → Cc1ccc(C(N)=O)cc1 + NC=O", "heat_of_reaction_kcal_per_mol": 7.6, "gibbs_energy_of_reaction_kcal_per_mol": 4.5}
{"reaction": "CC(C)(C)c1cscc1CN + ClCl → CC(C)(C)c1cscc1C(N)Cl + Cl", "heat_of_reaction_kcal_per_mol": -33.9, "gibbs_energy_of_reaction_kcal_per_mol": -33.1}
{"reaction": "NCC=C(O)CN + BrBr → NCC(Br)C(O)(Br)CN", "heat_of_reaction_kcal_per_mol": -28.2, "gibbs_energy_of_reaction_kcal_per_mol": -16.1}
{"reaction": "CC(=O)COCC=O + O → CC(O)(O)COCC=O", "heat_of_reaction_kcal_per_mol": -10.3, "gibbs_energy_of_reaction_kcal_per_mol": 2.8}